Geometry and vibrations of NS(=O)(=O)[C@H](c1ccnc(Cl)n1)[C@@H](C=O)[C@H]1CNCO1, C10H13ClN4O4S (computed, gas phase, Å, at the energy minimum)

Vibrational wavenumbers, cm⁻¹: 30, 42, 58, 62, 64, 93, 107, 146, 157, 179, 187, 204, 235, 241, 253, 276, 295, 319, 356, 381, 417, 438, 450, 467, 500, 532, 539, 580, 612, 658, 684, 697, 728, 752, 792, 825, 868, 870, 889, 902, 929, 939, 956, 971, 998, 1007, 1012, 1041, 1075, 1079, 1114, 1121, 1141, 1166, 1177, 1181, 1205, 1218, 1227, 1247, 1256, 1296, 1299, 1317, 1336, 1357, 1368, 1379, 1398, 1405, 1428, 1433, 1472, 1476, 1492, 1544, 1565, 1594, 1617, 1765, 2961, 2973, 3050, 3051, 3056, 3077, 3122, 3145, 3192, 3232, 3492, 3516, 3634
Zero-point energy: 651.9 kJ/mol
Entropy at 298.15 K (vibrations below 60 cm^-1 counted as 60): 587.6 J/(mol K)
Rotational constants (GHz): 0.322, 0.282, 0.208

33
NS(=O)(=O)[C@H](c1ccnc(Cl)n1)[C@@H](C=O)[C@H]1CNCO1 C10H13ClN4O4S
H -4.1622 1.5631 -1.0562
H -0.0527 0.6533 -1.5012
C -3.1498 1.4972 -0.6656
C 1.1889 0.4136 0.2280
S 1.5384 -0.8394 -2.1611
C 2.0406 1.5038 0.0904
O 0.7458 -1.6401 -3.0363
O 2.3073 0.2497 -2.6806
O -2.5128 0.3069 -1.1743
N 1.0137 -0.1858 1.4078
C 0.4076 -0.1550 -0.9246
H 2.1881 1.9844 -0.8639
O 0.5309 -3.0559 0.1631
H -3.9535 0.9095 1.0875
Cl 1.4528 -0.4753 3.9405
C -1.9399 0.6356 1.0444
H 3.4889 -1.7378 -1.6785
N 2.5702 -1.7195 -1.2603
N -3.1407 1.4265 0.7747
C 1.7062 0.3052 2.4250
H -0.8507 -2.2712 1.3857
C 2.7074 1.9155 1.2316
H -2.6940 -1.1975 0.2273
H -1.9450 0.2194 2.0480
H 3.3913 2.7530 1.2083
C -1.9816 -0.4141 -0.0676
N 2.5518 1.3197 2.4195
H -0.9878 -1.6439 -1.4548
H -2.5637 2.3524 -1.0036
C -0.2970 -2.2176 0.4354
H 2.1886 -2.6212 -0.9962
C -0.7125 -1.1239 -0.5333
H -1.0749 1.2893 0.9408